## Geometry, calculated (isolated molecules, Å, at the energy minimum)

### Clc1cscc1Cl, C4H2Cl2S

9
Clc1cscc1Cl C4H2Cl2S
C -1.015 0.379 0.905
Cl -2.091 -0.198 -1.528
C -0.830 -0.015 -0.387
H -1.946 0.625 1.385
H 2.428 -0.161 0.417
C 0.542 -0.262 -0.690
Cl 1.085 -0.771 -2.231
S 0.468 0.450 1.750
C 1.359 -0.048 0.380

Rotational constants (GHz): 2.022, 1.346, 0.808

### C=C(CCC[C@H]1CC[C@H](C(C)(C)C)N1)c1cc(CN)no1, C17H29N3O

50
C=C(CCC[C@H]1CC[C@H](C(C)(C)C)N1)c1cc(CN)no1 C17H29N3O
H -1.935 1.933 -2.334
H 0.481 -3.197 -3.198
H 2.010 1.069 0.869
H 0.845 -1.257 3.586
C -2.265 -0.397 -0.964
H -1.867 -1.054 3.600
C 3.717 0.040 0.149
H -2.558 -0.421 -2.015
H -4.234 1.443 -1.491
H -0.527 1.700 -1.286
H 1.134 0.456 3.369
N -0.463 0.740 1.156
H -1.676 3.001 -0.953
H -0.555 -1.304 1.553
C -1.589 -0.161 3.040
C -0.395 -0.376 2.116
H -4.497 0.785 0.123
C -1.582 1.970 -1.302
H -1.973 2.197 1.295
C 5.051 0.066 0.260
C -1.890 1.139 1.024
H -0.103 -0.368 -3.624
N 2.969 -1.123 -3.183
C 0.945 -0.478 2.827
H -1.350 0.631 3.755
H 2.898 -1.336 2.492
C 2.131 -0.813 1.919
C -2.665 0.300 2.062
H -1.240 -0.759 -0.900
H 1.798 -1.507 1.145
C 3.060 -0.372 -1.086
C 1.743 -0.422 -1.420
C 1.751 -0.903 -2.756
H -3.120 -0.570 1.588
H 0.961 -1.326 -4.662
H -0.941 -2.567 -3.673
H 3.336 0.973 2.022
H 0.041 1.518 1.561
H 5.516 0.382 1.183
H 0.900 -0.154 -0.804
C -2.400 1.024 -0.423
C -3.866 1.453 -0.464
N -0.115 -2.383 -3.118
O 3.812 -0.788 -2.125
H -3.989 2.466 -0.075
C 2.784 0.412 1.267
H -2.909 -1.100 -0.434
C 0.589 -1.210 -3.640
H 5.690 -0.222 -0.561
H -3.462 0.871 2.533

Rotational constants (GHz): 0.377, 0.225, 0.161